Reaction energies, computed (gas phase, 298.15 K, from a machine-learned potential, ±3 kJ/mol):

| reaction | type | reaction enthalpy (kJ/mol) | Gibbs energy of reaction (kJ/mol) | log10 K |
| --- | --- | --- | --- | --- |
| [N-]=[N+]=CC1CCCCC1 + chlorine, ClCl -> [N-]=[N+]=CC1(Cl)CCCCC1 + hydrogen chloride, Cl | chlorination of a saturated carbon | -141.8 | -137.5 | 24.1 |
| [N-]=[N+]=CC1CCCCC1 + methane, C -> diazomethane, C=[N+]=[N-] + methylcyclohexane, CC1CCCCC1 | exchange of groups with methane | 10.5 | 5.6 | -1.0 |
| CC1CCC(S)CC1F + chlorine, ClCl -> CC1C(F)CC(S)CC1Cl + hydrogen chloride, Cl | chlorination of a saturated carbon | -128.9 | -126.5 | 22.2 |
| CC1CCC(S)CC1F + chlorine, ClCl -> CC1CCC(S)C(Cl)C1F + hydrogen chloride, Cl | chlorination of a saturated carbon | -124.5 | -120.5 | 21.1 |